# Bond strengths of C=C=CCCOC, computed (isolated molecules, 298.15 K, from a machine-learned potential, ±0.4 kcal/mol)

bond: radicals formed | bond dissociation enthalpy (kcal/mol)
C-C: [CH]=C=C + [CH2]COC | 80.3
C-C: [CH2]C=C=C + [CH2]OC | 74.0
C-O: [CH2]CC=C=C + methoxy radical, C[O] | 86.3
C-O: C=C=CCC[O] + methyl radical, [CH3] | 83.9
C-H: [CH]=C=CCCOC + hydrogen atom, [H] | 90.0
C-H: C=C=[C]CCOC + hydrogen atom, [H] | 88.1
C-H: C=C=C[CH]COC + hydrogen atom, [H] | 87.8
C-H: C=C=CC[CH]OC + hydrogen atom, [H] | 95.1
C-H: [CH2]OCCC=C=C + hydrogen atom, [H] | 96.3